**Bond dissociation enthalpies, computed (gas phase, 298.15 K, from a machine-learned potential, ±0.5 kcal/mol)**

**CC(C)c1cocc1F**

bond,radicals formed,bond dissociation enthalpy (kcal/mol)
C-C,methyl radical ([CH3]) + C[CH]c1cocc1F,79.1
C-H,C[C](C)c1cocc1F + hydrogen atom ([H]),97.3
C-H,[CH2]C(C)c1cocc1F + hydrogen atom ([H]),102.7
C-C,isopropyl radical (C[CH]C) + Fc1[c]coc1,110.0
C-H,CC(C)c1[c]occ1F + hydrogen atom ([H]),119.7
C-H,CC(C)c1co[c]c1F + hydrogen atom ([H]),121.4
C-F,CC(C)c1[c]coc1 + fluorine atom ([F]),127.0

**CC(C)c1cocc1O**

bond,radicals formed,bond dissociation enthalpy (kcal/mol)
C-C,methyl radical ([CH3]) + C[CH]c1cocc1O,77.6
O-H,CC(C)c1cocc1[O] + hydrogen atom ([H]),79.2
C-H,C[C](C)c1cocc1O + hydrogen atom ([H]),88.0
C-H,[CH2]C(C)c1cocc1O + hydrogen atom ([H]),101.7
C-C,isopropyl radical (C[CH]C) + Oc1[c]coc1,108.9
C-O,CC(C)c1[c]coc1 + hydroxyl radical ([OH]),112.8
C-H,CC(C)c1[c]occ1O + hydrogen atom ([H]),119.5
C-H,CC(C)c1co[c]c1O + hydrogen atom ([H]),120.3

**CC(C)c1cocc1[N+](=O)[O-]**

bond,radicals formed,bond dissociation enthalpy (kcal/mol)
C-N,CC(C)c1[c]coc1 + O=[N+][O-],77.6
C-C,methyl radical ([CH3]) + C[CH]c1cocc1[N+](=O)[O-],78.2
C-H,C[C](C)c1cocc1[N+](=O)[O-] + hydrogen atom ([H]),91.1
C-H,[CH2]C(C)c1cocc1[N+](=O)[O-] + hydrogen atom ([H]),102.1
C-C,isopropyl radical (C[CH]C) + O=[N+]([O-])c1[c]coc1,111.5
C-H,CC(C)c1[c]occ1[N+](=O)[O-] + hydrogen atom ([H]),120.5
C-H,CC(C)c1co[c]c1[N+](=O)[O-] + hydrogen atom ([H]),121.8

**CCc1ccoc1**

bond,radicals formed,bond dissociation enthalpy (kcal/mol)
C-C,methyl radical ([CH3]) + [CH2]c1ccoc1,78.4
C-H,C[CH]c1ccoc1 + hydrogen atom ([H]),88.6
C-H,[CH2]Cc1ccoc1 + hydrogen atom ([H]),101.6
C-C,ethyl radical ([CH2]C) + [c]1ccoc1,109.1
C-H,CCc1c[c]oc1 + hydrogen atom ([H]),119.4
C-H,CCc1[c]coc1 + hydrogen atom ([H]),119.5
C-H,CCc1[c]occ1 + hydrogen atom ([H]),119.9

**CCc1cocc1C#N**

bond,radicals formed,bond dissociation enthalpy (kcal/mol)
C-C,methyl radical ([CH3]) + [CH2]c1cocc1C#N,79.3
C-H,C[CH]c1cocc1C#N + hydrogen atom ([H]),88.7
C-H,[CH2]Cc1cocc1C#N + hydrogen atom ([H]),102.5
C-C,ethyl radical ([CH2]C) + N#Cc1[c]coc1,112.4
C-H,CCc1co[c]c1C#N + hydrogen atom ([H]),120.8
C-H,CCc1[c]occ1C#N + hydrogen atom ([H]),120.8
C-C,CCc1[c]coc1 + [C]#N,141.4

**CCc1cocc1C(=O)O**

bond,radicals formed,bond dissociation enthalpy (kcal/mol)
C-C,methyl radical ([CH3]) + [CH2]c1cocc1C(=O)O,79.1
C-H,C[CH]c1cocc1C(=O)O + hydrogen atom ([H]),88.7
C-H,[CH2]Cc1cocc1C(=O)O + hydrogen atom ([H]),102.0
C-O,CCc1cocc1[C]=O + hydroxyl radical ([OH]),109.0
O-H,CCc1cocc1C([O])=O + hydrogen atom ([H]),110.4
C-C,ethyl radical ([CH2]C) + O=C(O)c1[c]coc1,111.8
C-C,CCc1[c]coc1 + O=[C]O,114.7
C-H,CCc1co[c]c1C(=O)O + hydrogen atom ([H]),120.4
C-H,CCc1[c]occ1C(=O)O + hydrogen atom ([H]),120.6

**CCc1cocc1C(C)C**

bond,radicals formed,bond dissociation enthalpy (kcal/mol)
C-C,C[CH]c1cocc1CC + methyl radical ([CH3]),76.9
C-C,methyl radical ([CH3]) + [CH2]c1cocc1C(C)C,77.8
C-H,C[CH]c1cocc1C(C)C + hydrogen atom ([H]),87.7
C-H,CCc1cocc1[C](C)C + hydrogen atom ([H]),88.8
C-H,[CH2]Cc1cocc1C(C)C + hydrogen atom ([H]),101.9
C-H,[CH2]C(C)c1cocc1CC + hydrogen atom ([H]),101.9
C-C,CCc1[c]coc1 + isopropyl radical (C[CH]C),107.7
C-C,ethyl radical ([CH2]C) + CC(C)c1[c]coc1,108.7
C-H,CCc1co[c]c1C(C)C + hydrogen atom ([H]),119.0
C-H,CCc1[c]occ1C(C)C + hydrogen atom ([H]),119.1

**CCc1cocc1C(F)(F)F**

bond,radicals formed,bond dissociation enthalpy (kcal/mol)
C-C,methyl radical ([CH3]) + [CH2]c1cocc1C(F)(F)F,78.9
C-H,C[CH]c1cocc1C(F)(F)F + hydrogen atom ([H]),88.5
C-H,[CH2]Cc1cocc1C(F)(F)F + hydrogen atom ([H]),101.6
C-C,ethyl radical ([CH2]C) + FC(F)(F)c1[c]coc1,111.1
C-C,CCc1[c]coc1 + F[C](F)F,117.4
C-H,CCc1[c]occ1C(F)(F)F + hydrogen atom ([H]),120.5
C-H,CCc1co[c]c1C(F)(F)F + hydrogen atom ([H]),120.9
C-F,CCc1cocc1[C](F)F + fluorine atom ([F]),121.4